# Computed tautomers (isolated molecules, 298.15 K, ±0.5 kcal/mol)

tautomer A,tautomer B,ΔH (A to B) (kcal/mol),ΔG (A to B) (kcal/mol)
CS(=O)(=O)c1ccc2nc(S)[nH]c2c1,CS(=O)(=O)c1ccc2[nH]c(=S)[nH]c2c1,-7.4,-6.8
CS(=O)(=O)c1ccc2nc(S)[nH]c2c1,CS(=O)(=O)c1ccc2[nH]c(S)nc2c1,0.3,0.2
CC(=O)OCC(=O)CC(=O)O,C=C(O)OCC(O)=CC(=O)O,24.4,25.1
CC(=O)OCC(=O)CC(=O)O,C=C(O)OC=C(O)C=C(O)O,51.8,52.1
CC(=O)OCC(=O)CC(=O)O,CC(=O)OC=C(O)CC(=O)O,9.5,8.6
CC(=O)OCC(=O)CC(=O)O,C=C(O)OC=C(O)CC(=O)O,35.5,35.3
O=C1OCCC1C1CC1,OC1=C(C2CC2)CCO1,23.3,22.3